Geometry (computed, gas phase, Å, at the energy minimum):

c1cc2cc(CCCc3nn[nH]n3)ccc2cn1, C13H13N5:

Rotational constants (GHz): 0.911, 0.222, 0.188

31
c1cc2cc(CCCc3nn[nH]n3)ccc2cn1 C13H13N5
C -1.341 -2.619 -3.300
N 2.375 -0.111 3.732
H 1.859 0.158 0.474
N -1.534 -1.724 -4.307
C -1.485 -0.451 -3.991
H -1.351 2.142 -3.182
N 1.073 -1.398 2.468
C -0.956 1.841 -1.105
C 0.989 1.853 1.501
C -1.048 -0.898 -1.648
C -1.104 -2.268 -1.997
H -0.924 2.899 -0.877
C -1.194 1.424 -2.387
C -0.760 0.907 -0.053
H 1.109 2.349 2.465
H -1.386 -3.660 -3.590
N 1.144 -1.963 3.646
H 3.003 1.088 1.440
H -0.958 -3.027 -1.241
H -1.117 2.265 1.548
C 1.988 0.695 1.412
H 2.147 -1.387 5.322
H 1.237 2.584 0.729
C -0.807 -0.439 -0.330
N 1.917 -1.179 4.366
H -1.640 0.258 -4.798
C -1.244 0.041 -2.684
C -0.469 1.413 1.333
C 1.828 -0.271 2.532
H -0.706 0.637 2.062
H -0.645 -1.160 0.462

c1cc2cc(CNC3CCCC3)ccc2cn1, C15H18N2:

Rotational constants (GHz): 1.526, 0.183, 0.175

35
c1cc2cc(CNC3CCCC3)ccc2cn1 C15H18N2
H 0.519 -0.893 -1.245
C -1.670 -1.256 4.507
H -1.124 2.258 -4.404
N -1.037 -1.868 5.481
C 0.966 0.750 -0.160
H 2.053 0.612 -0.069
C -0.854 1.573 -3.603
C 1.025 -1.565 4.271
H 0.524 2.626 -2.247
C 0.622 -0.387 -3.723
H -1.601 1.677 -2.819
C 0.352 -0.904 3.219
H -2.743 -1.141 4.619
C -1.046 -0.747 3.342
C 0.289 0.226 1.073
H 0.789 1.825 -0.240
H -1.543 -0.493 -3.570
H 2.169 0.533 -2.481
H 1.299 -0.255 -4.567
N 0.420 0.110 -1.349
H 0.650 -1.441 -3.444
H -1.661 0.861 0.408
C -0.791 0.104 -4.082
H -2.840 0.020 2.414
H 2.096 -1.712 4.224
H 0.803 -2.525 6.164
C 1.001 -0.405 2.062
C -1.769 -0.096 2.313
C 0.542 1.883 -3.043
H 2.073 -0.530 1.965
C 1.075 0.525 -2.588
C -1.117 0.376 1.206
H 1.196 2.263 -3.830
H -0.979 0.014 -5.151
C 0.309 -2.016 5.348

c1cc2cc(NCc3cnc4onnc4c3)ncc2[nH]1, C13H10N6O:

Rotational constants (GHz): 0.654, 0.192, 0.169

30
c1cc2cc(NCc3cnc4onnc4c3)ncc2[nH]1 C13H10N6O
C 1.291 0.203 -0.651
C -0.087 4.361 -1.856
H 1.477 -1.571 -1.580
C 0.557 2.790 -0.406
H 0.138 -3.970 -0.533
H 0.047 4.760 0.216
C 0.566 2.218 -1.697
H 2.145 -1.468 1.274
C 0.150 3.242 -2.607
C -2.310 -3.039 1.283
O -3.579 -3.220 1.659
C -0.472 -1.571 1.777
N 0.155 4.103 -0.532
C -1.785 -1.968 1.990
C 0.229 -2.313 0.835
C 1.648 -1.969 0.449
N -2.793 -1.501 2.818
N 1.748 -1.114 -0.724
C 0.942 0.882 -1.817
H 2.199 -2.882 0.228
H -0.018 -0.737 2.290
N 1.266 0.756 0.575
C -0.419 -3.386 0.191
N -1.680 -3.778 0.385
H 0.040 3.164 -3.674
H 0.899 2.442 1.701
H -0.415 5.337 -2.169
H 0.975 0.383 -2.776
N -3.823 -2.188 2.654
C 0.908 2.033 0.698